**Conformers, calculated (isolated molecules, atoms numbered as in the SMILES, hydrogens last, from a machine-learned potential, ±0.4 kJ/mol)**

COC(=O)/C(=C/C1CC1)C1CC1:

conformer  shape                                                                     ΔE (kJ/mol)
1          C1-O2-C3-O4 0°; O2-C3-C5-C6 -170°; C5-C6-C7-C8 143°; C3-C5-C10-C11 133°   0.00
2          C1-O2-C3-O4 1°; O2-C3-C5-C6 9°; C5-C6-C7-C8 -150°; C3-C5-C10-C11 133°     0.80
3          C1-O2-C3-O4 0°; O2-C3-C5-C6 -171°; C5-C6-C7-C8 -113°; C3-C5-C10-C11 139°  13.09

COC(=O)/C(=C/C=O)C1CC1:

conformer  shape                                                                    ΔE (kJ/mol)
1          C1-O2-C3-O4 -1°; O2-C3-C5-C6 -13°; C5-C6-C7-O8 -177°; C3-C5-C9-C10 -67°  0.00
2          C1-O2-C3-O4 0°; O2-C3-C5-C6 -165°; C5-C6-C7-O8 176°; C3-C5-C9-C10 136°   0.88
3          C1-O2-C3-O4 0°; O2-C3-C5-C6 0°; C5-C6-C7-O8 180°; C3-C5-C9-C10 -144°     4.30
4          C1-O2-C3-O4 0°; O2-C3-C5-C6 -161°; C5-C6-C7-O8 -24°; C3-C5-C9-C10 129°   9.68

COC(=O)/C(=C\C=O)C1CC1:

conformer  shape                                                                    ΔE (kJ/mol)
1          C1-O2-C3-O4 0°; O2-C3-C5-C6 -149°; C5-C6-C7-O8 -178°; C3-C5-C9-C10 154°  0.00
2          C1-O2-C3-O4 -2°; O2-C3-C5-C6 -47°; C5-C6-C7-O8 178°; C3-C5-C9-C10 -95°   1.56
3          C1-O2-C3-O4 0°; O2-C3-C5-C6 -83°; C5-C6-C7-O8 179°; C3-C5-C9-C10 85°     5.15